Heats of reaction, calculated (gas phase, 298.15 K, from a machine-learned potential, ±0.7 kcal/mol)

reaction: type; heat of reaction (kcal/mol)
- C=CCN(C)C(=O)CS + methane (C) ⇌ propene (C=CC) + CN(C)C(=O)CS: exchange of groups with methane; 4.2
- C=CCN(C)C(=O)CS + hydrogen chloride (Cl) ⇌ CN(CCCCl)C(=O)CS: addition of hydrogen chloride to the C=C bond; -15.2
- C=CCN(C)C(=O)CS + hydrogen bromide (Br) ⇌ CN(CCCBr)C(=O)CS: addition of hydrogen bromide to the C=C bond; -17.5
- C=CCN(C)C(=O)CS + hydrogen chloride (Cl) ⇌ CC(Cl)CN(C)C(=O)CS: addition of hydrogen chloride to the C=C bond; -18.5
- C=CCN(C)C(=O)CS + hydrogen bromide (Br) ⇌ CC(Br)CN(C)C(=O)CS: addition of hydrogen bromide to the C=C bond; -20.0
- C=CCN(C)C(=O)CS + 1,3-butadiene (C=CC=C) ⇌ CN(CC1CC=CCC1)C(=O)CS: Diels-Alder reaction with 1,3-butadiene; -40.5
- C=CCN(C)C(=O)CS + water (O) ⇌ CN(CCCO)C(=O)CS: addition of water to the C=C bond; -11.4
- C=CCN(C)C(=O)CS + chlorine (ClCl) ⇌ C=CCN(C)C(=O)C(S)Cl + hydrogen chloride (Cl): chlorination of a saturated carbon; -26.3
- N#Cn1nc(CN)c(O)c1C#COC[N+](=O)[O-] + water (O) ⇌ NCc1nn(C(N)=O)c(C#COC[N+](=O)[O-])c1O: addition of water to the C≡N bond; -37.7
- N#Cn1nc(CN)c(O)c1C#COC[N+](=O)[O-] + 3 hydrogen ([H][H]) ⇌ N#Cn1nc(CN)c(O)c1C#COCN + 2 water (O): reduction of the nitro group with hydrogen; -118.5
- N#Cn1nc(CN)c(O)c1C#COC[N+](=O)[O-] + methane (C) ⇌ C#COC[N+](=O)[O-] + Cc1c(O)c(CN)nn1C#N: exchange of groups with methane; 4.5
- N#Cn1nc(CN)c(O)c1C#COC[N+](=O)[O-] + methane (C) ⇌ methylamine (CN) + Cc1nn(C#N)c(C#COC[N+](=O)[O-])c1O: exchange of groups with methane; 6.6
- N#Cn1nc(CN)c(O)c1C#COC[N+](=O)[O-] + chlorine (ClCl) ⇌ N#Cn1nc(C(N)Cl)c(O)c1C#COC[N+](=O)[O-] + hydrogen chloride (Cl): chlorination of a saturated carbon; -29.2
- N#Cn1nc(CN)c(O)c1C#COC[N+](=O)[O-] + hydrogen ([H][H]) ⇌ N#Cn1nc(CN)c(O)c1C=COC[N+](=O)[O-]: hydrogenation of the C#C bond to C=C; -55.8
- N#Cn1nc(CN)c(O)c1C#COC[N+](=O)[O-] + chlorine (ClCl) ⇌ N#Cn1nc(CN)c(O)c1C#COC(Cl)[N+](=O)[O-] + hydrogen chloride (Cl): chlorination of a saturated carbon; -22.7